Computed forces (±9 kJ/mol/nm), one bond to hydrogen stretched or pressed. Atoms in the order of the SMILES, hydrogens last

| molecule | bond | relaxed length (nm) | length (nm) | force on H, away from its neighbour (kJ/mol/nm) | energy above the relaxed shape (kJ/mol) |
| --- | --- | --- | --- | --- | --- |
| COC(=O)CSCc1ccc(C)cc1 | C10–H23 | 0.1083 | 0.0953 | 6416 | 36.8 |